A distorted molecule, calculated positions (Å) and forces (eV/Å, ±0.009). Atoms in the order of the SMILES, hydrogens last

## N#C[C@@H]1C=CCC[C@H]1C1CCC1

Energy above the relaxed shape: 5.937 eV

N1: at (1.256, 3.018, 1.349); force (-7.169, -7.578, -0.020)
C2: at (0.373, 2.046, 1.336); force (11.548, 12.865, 0.504)
C3: at (-0.350, 0.963, 1.225); force (-6.657, -5.720, -1.397)
C4: at (-0.727, 0.326, 2.523); force (1.960, -1.742, 5.212)
C5: at (-0.548, -0.964, 3.022); force (-0.623, 0.587, -7.136)
C6: at (-0.485, -2.104, 1.939); force (0.679, 5.005, -1.909)
C7: at (-0.726, -1.411, 0.525); force (3.238, -2.508, -2.202)
C8: at (0.091, -0.181, 0.142); force (0.041, 0.646, 5.179)
C9: at (-0.123, 0.307, -1.182); force (0.748, 1.519, -3.007)
C10: at (0.403, -0.544, -2.359); force (4.464, 0.230, 0.747)
C11: at (0.974, 0.848, -3.107); force (-7.771, -1.455, 3.683)
C12: at (0.696, 1.540, -1.684); force (7.056, -8.778, -1.102)
H13: at (-1.452, 1.360, 0.969); force (1.891, -0.714, -0.379)
H14: at (-0.737, 0.936, 3.460); force (-0.552, 0.620, -1.299)
H15: at (-0.880, -1.381, 3.875); force (-0.704, -0.122, 3.484)
H16: at (-1.205, -2.817, 2.040); force (-1.811, -2.005, 0.679)
H17: at (0.476, -2.496, 1.886); force (1.660, -1.125, 0.181)
H18: at (-0.415, -2.061, -0.417); force (0.066, 0.069, 2.110)
H19: at (-1.691, -1.367, 0.179); force (-2.925, 0.912, 0.290)
H20: at (1.157, -0.397, 0.429); force (-0.712, 0.299, -0.696)
H21: at (-1.146, 0.607, -1.336); force (-0.757, -0.272, -0.009)
H22: at (-0.192, -1.316, -2.859); force (0.110, 0.441, 0.053)
H23: at (1.487, -1.063, -1.935); force (-3.080, 1.029, -1.121)
H24: at (0.197, 1.080, -3.828); force (0.050, 0.442, -0.242)
H25: at (1.834, 0.729, -3.544); force (4.927, -0.147, -1.901)
H26: at (1.824, 1.617, -1.283); force (-2.386, -0.655, -0.012)
H27: at (0.454, 2.432, -1.626); force (-3.289, 8.159, 0.312)